Car of single atoms of B and N, B12N14, computed

Start (Å):
N -4.88 -0.03 -0.04
B -3.38 -0.00 0.08
N -2.01 0.02 0.05
N -0.55 -0.01 0.03
B 0.76 0.01 -0.01
B 2.36 0.09 0.04
N 3.63 -0.03 0.08
N 4.86 0.25 -0.13
B 4.79 1.69 -0.01
N 3.65 2.00 0.06
B 2.39 2.15 0.07
B 1.66 3.39 -0.06
B 0.54 3.91 0.01
N -0.85 3.92 -0.08
N -2.06 3.63 0.09
B -2.63 2.39 -0.01
N -3.96 1.97 -0.02
B -4.83 1.46 0.01
B -1.51 -1.40 -0.03
N -4.29 -1.51 -0.07
N -3.59 -2.65 -0.07
B -2.20 -2.64 -0.07
N 4.29 -1.50 0.07
N 1.56 -1.50 0.09
N 2.28 -2.66 0.06
B 3.64 -2.66 -0.07

Relaxed: B12N14
Energy released: 36.2 eV, ±2%

Heated to 2200 K, 1.5 ps at each temperature: B12N10 and 2 N2

Pair of linked rings of single atoms of Be and O, Be12O12

Start (Å):
O (2.68, -0.01, 0.02); Be (2.42, 1.33, -0.04); O (1.44, 2.21, 0.04); Be (0.05, 2.60, -0.07); O (-1.41, 2.35, 0.07); Be (-2.27, 1.30, 0.09); O (-2.60, 0.01, 0.03); Be (-2.35, -1.23, 0.01); O (-1.45, -2.35, 0.00); Be (-0.00, -2.74, -0.08); O (1.35, -2.39, 0.05); Be (2.34, -1.32, 0.02); O (5.60, -0.00, -0.06); Be (5.02, -0.09, 1.27); O (4.05, 0.02, 2.24); Be (2.71, 0.03, 2.70); O (1.41, 0.03, 2.45); Be (0.60, -0.00, 1.30); O (0.20, -0.07, 0.02); Be (0.49, -0.09, -1.30); O (1.33, -0.07, -2.30); Be (2.74, 0.04, -2.75); O (4.00, 0.09, -2.22); Be (4.85, -0.07, -1.29)

Relaxed: 2 Be6O6
Energy released: 501 kJ/mol, ±2%

Heated to 2200 K, 1.5 ps at each temperature: Be12O12

Pair of linked rings of single atoms of Be and O, Be13O11

Start (Å):
Be 3.00 -0.03 0.04
Be 2.46 1.44 -0.02
O 1.39 2.46 0.04
O 0.06 2.90 -0.03
Be -1.51 2.56 0.01
Be -2.54 1.37 -0.02
O -2.77 -0.05 0.01
O -2.41 -1.44 0.07
Be -1.44 -2.50 -0.08
O 0.02 -2.84 -0.03
O 1.28 -2.41 0.11
O 2.46 -1.43 -0.09
Be 5.92 0.03 0.01
Be 5.47 0.11 1.47
O 4.25 0.06 2.39
Be 2.99 0.00 2.81
Be 1.56 -0.14 2.50
O 0.43 0.05 1.31
Be 0.24 0.05 0.03
Be 0.62 -0.10 -1.37
Be 1.48 -0.01 -2.54
O 2.98 -0.01 -2.85
Be 4.30 0.12 -2.45
O 5.41 0.00 -1.41

Relaxed: Be11O10 and Be2O
Energy released: 25.0 eV, ±2%

Relaxed positions (Å):
Be (0.68, -1.47, -0.13); Be (0.45, 2.50, -0.17); O (0.95, 3.74, -0.82); O (-0.32, 3.18, -1.49); Be (-0.21, 1.76, -1.96); Be (-1.56, -0.07, -1.48); O (-2.60, -1.10, -0.91); O (-2.14, -1.22, -2.42); Be (-1.78, -2.34, -1.39); O (-0.81, -3.41, -1.03); O (-0.21, -2.93, 0.23); O (1.24, -2.84, 0.02); Be (6.35, 0.22, 0.48); Be (6.15, -0.03, 2.51); O (5.49, -0.12, 3.75); Be (4.09, -0.00, 3.91); Be (2.12, 0.27, 3.41); O (0.94, 0.49, 2.66); Be (0.49, 0.69, 1.34); Be (0.25, 0.46, -0.63); Be (2.00, 0.73, -1.63); O (3.37, 0.69, -1.96); Be (4.71, 0.56, -1.50); O (5.97, 0.42, -0.86)

Spiral of single atoms of S, S29

Start (Å):
S -0.53 1.09 -0.10
S -1.84 -0.01 0.06
S -1.45 -1.88 0.02
S 0.15 -2.71 0.05
S 1.92 -2.50 0.04
S 3.26 -1.09 -0.04
S 3.74 0.79 -0.02
S 3.03 2.37 -0.04
S 1.90 3.83 -0.02
S 0.02 4.54 0.07
S -1.78 4.42 -0.02
S -3.56 3.64 0.01
S -4.60 2.18 0.01
S -5.32 0.40 0.01
S -5.40 -1.43 -0.06
S -4.92 -3.23 -0.04
S -3.66 -4.75 -0.06
S -2.03 -5.87 0.02
S -0.35 -6.29 0.01
S 1.60 -6.33 -0.05
S 3.37 -5.83 -0.04
S 4.93 -4.62 -0.03
S 6.14 -3.24 -0.01
S 6.90 -1.53 -0.04
S 7.22 0.27 -0.09
S 7.13 2.13 -0.00
S 6.47 4.06 -0.00
S 5.38 5.43 -0.04
S 4.08 6.77 -0.05

Relaxed: S5, 3 S4, 2 S3 and 3 S2
Energy released: 3119 kJ/mol, ±2%

Heated to 2200 K, 1.5 ps at each temperature: S5, S4, 2 S3 and 7 S2

Stick-man of single atoms of Be and O, Be9O11

Start (Å):
O (1.52, 0.02, -0.02); O (0.72, 1.27, 0.07); O (-0.71, 1.25, 0.01); O (-1.49, -0.10, 0.08); O (-0.76, -1.42, -0.00); O (0.74, -1.28, -0.08); O (0.03, -3.05, -0.02); O (-0.03, -4.56, -0.07); Be (-0.01, -6.13, -0.07); Be (-3.47, -0.67, -0.03); Be (-2.32, -1.37, -0.00); O (1.10, -2.40, -0.01); Be (2.25, -1.68, -0.03); Be (3.58, -1.21, -0.06); Be (-2.58, -10.14, 0.04); O (-1.83, -8.89, 0.08); Be (-1.05, -7.87, -0.05); O (1.11, -7.83, -0.06); Be (1.84, -8.97, -0.01); Be (2.65, -10.05, -0.04)

Relaxed: Be7O6, Be2O3 and O2
Energy released: 49.7 eV, ±2%

Heated to 2200 K, 1.5 ps at each temperature: Be9O9 and O2 (oxygen)

Wheel of single atoms of H and N, H21N5

Start (Å):
H 2.75 0.98 -0.00
H 2.26 1.86 -0.03
H 1.42 2.49 -0.06
H 0.56 2.97 -0.04
H -0.61 2.94 0.02
H -1.44 2.47 -0.19
H -2.19 1.83 0.06
H -2.77 1.00 0.00
H -3.00 -0.03 -0.01
H -2.73 -0.89 0.05
H -2.14 -1.89 -0.03
H -1.53 -2.56 0.01
H -0.43 -2.88 -0.07
H 0.46 -2.81 0.09
H 1.46 -2.46 0.03
H 2.13 -1.71 -0.01
H 2.70 -0.96 0.03
N -1.94 -0.03 0.04
N -0.93 -0.04 -0.02
N 0.08 0.12 0.13
N 0.97 0.04 0.01
N 1.91 0.02 0.01
H -0.05 -2.06 0.00
H 0.05 -1.02 -0.07
H -0.04 1.03 -0.04
H -0.07 2.02 -0.07

Relaxed: H5N5 and 8 H2
Energy released: 1386 kcal/mol, ±2%

Relaxed positions (Å):
H 2.62 -0.05 0.40
H 4.73 1.90 0.83
H 4.01 2.07 0.85
H 0.77 3.31 -0.19
H -2.20 5.43 -0.62
H -2.55 4.80 -0.43
H -4.52 2.65 0.56
H -3.80 2.47 0.54
H -2.76 0.75 -1.29
H -2.75 0.00 0.14
H -1.92 -2.01 1.11
H -2.31 -1.93 1.75
H -0.04 -6.83 0.14
H 0.46 -6.31 0.01
H 2.73 -2.51 1.21
H 2.23 -2.40 0.67
H 2.70 0.75 -1.00
N -2.17 0.54 -0.49
N -1.17 -0.37 -0.98
N -0.04 0.13 -0.60
N 1.11 -0.40 -0.81
N 2.06 0.51 -0.24
H -0.20 -3.72 -0.53
H -0.15 -3.02 -0.78
H -0.07 1.03 -0.10
H 0.11 3.65 -0.32